Heats of reaction (computed, isolated molecules, 298.15 K, ±4 kJ/mol)

reaction: type; heat of reaction (kJ/mol); ΔG (kJ/mol)
CC(=O)NC1CC(Br)CCC1=O -> CC(=O)NC1C=CCCC1=O + Br: loss of hydrogen bromide; 78; 31
CC(=O)NC1CC(Br)CCC1=O + ClCl -> CC(=O)NC1CC(Br)C(Cl)CC1=O + Cl: chlorination of a saturated carbon; -123; -120
CC(=O)NC1CC(Br)CCC1=O + CO -> COC1(O)CCC(Br)CC1NC(C)=O: addition of methanol to the carbonyl group; -43; 14
CC(=O)NC1CC(Br)CCC1=O + C#N -> CC(=O)NC1CC(Br)CCC1(O)C#N: addition of hydrogen cyanide to the carbonyl group; -57; -5
CC(=O)NC1CC(Br)CCC1=O + Cl -> CC(=O)NC1CC(Cl)CCC1=O + Br: exchange of bromine for chlorine; 8; 8
CC(=O)NC1CC(Br)CCC1=O + N -> CC(=O)NC1CC(N)CCC1=O + Br: exchange of bromine for amino; 15; 18
CC(=O)NC1CC(Br)CCC1=O + [H][H] -> CC(=O)NC1CC(Br)CCC1O: hydrogenation of the C=O bond; -64; -26
CC(=O)NC1CC(Br)CCC1=O + CN -> CN=C1CCC(Br)CC1NC(C)=O + O: imine formation with methylamine; -7; -3
CC(=O)NC1CC(C(=O)O)CCC1=O + [H][H] -> CC(=O)NC1CC(C(=O)O)CCC1O: hydrogenation of the C=O bond; -61; -22
CC(=O)NC1CC(C(=O)O)CCC1=O + NO -> CC(=O)NC1CC(C(=O)O)CCC1=NO + O: oxime formation; -41; -35
CC(=O)NC1CC(C(=O)O)CCC1=O + CO -> COC1(O)CCC(C(=O)O)CC1NC(C)=O: addition of methanol to the carbonyl group; -37; 19
CC(=O)NC1CC(C(=O)O)CCC1=O + CO -> COC(=O)C1CCC(=O)C(NC(C)=O)C1 + O: esterification with methanol; -23; -17
CC(=O)NC1CC(C(=O)O)CCC1=O + ClCl -> CC(=O)NC1C(=O)CCC(C(=O)O)C1Cl + Cl: chlorination of a saturated carbon; -113; -110
CC(=O)NC1CC(C(=O)O)CCC1=O + C#N -> CC(=O)NC1CC(C(=O)O)CCC1(O)C#N: addition of hydrogen cyanide to the carbonyl group; -43; 4
CC(=O)NC1CC(C(=O)O)CCC1=O + ClCl -> CC(=O)NC1CC(C(=O)O)C(Cl)CC1=O + Cl: chlorination of a saturated carbon; -122; -120
CC(=O)NC1CC(C(C)=O)CCC1=O + C -> CC + CC(=O)NC1CC(C=O)CCC1=O: exchange of groups with methane; 46; 41
CC(=O)NC1CC(C(C)=O)CCC1=O + CO -> COC1(O)CCC(C(C)=O)CC1NC(C)=O: addition of methanol to the carbonyl group; -41; 13
CC(=O)NC1CC(C(C)=O)CCC1=O + ClCl -> CC(=O)NC1CC(C(=O)CCl)CCC1=O + Cl: chlorination of a saturated carbon; -106; -103
CC(=O)NC1CC(C(C)=O)CCC1=O + NO -> CC(=O)NC1CC(C(C)=O)CCC1=NO + O: oxime formation; -36; -33
CC(=O)NC1CC(C(C)=O)CCC1=O + C#N -> CC(=O)NC1CC(C(C)=O)CCC1(O)C#N: addition of hydrogen cyanide to the carbonyl group; -47; 0
CC(=O)NC1CC(C(C)=O)CCC1=O + NO -> CC(=O)NC1CC(C(C)=NO)CCC1=O + O: oxime formation; -36; -30
CC(=O)NC1CC(C(C)=O)CCC1=O + ClCl -> CC(=O)NC1C(=O)CCC(C(C)=O)C1Cl + Cl: chlorination of a saturated carbon; -105; -106
CC(=O)NC1CC(C(C)=O)CCC1=O + C#N -> CC(=O)NC1CC(C(C)(O)C#N)CCC1=O: addition of hydrogen cyanide to the carbonyl group; -41; 11